Computed isomers (isolated molecules, 298.15 K)

**C7H6F4 (±0.9 kJ/mol)**

isomer	ΔH relative to the lowest isomer listed (kJ/mol)
FC(F)(F)[C@@H]1C=C[C@H](F)C=C1	2
FC(F)(F)[C@@H]1C=C[C@@H](F)C=C1	0

**C9H14N4 (±1 kJ/mol)**

isomer	ΔH relative to the lowest isomer listed (kJ/mol)
c1n[nH]c2c1[C@H]1NCCCC[C@@H]1N2	15
c1n[nH]c2c1[C@H]1NCCCC[C@H]1N2	0

**C7H14O2S2 (±0.9 kJ/mol)**

isomer	ΔH relative to the lowest isomer listed (kJ/mol)
CS[C@H]1CC[C@@H](S(C)(=O)=O)C1	3
CS[C@H]1CC[C@H](S(C)(=O)=O)C1	0

**C9H17NO (±0.9 kJ/mol)**

isomer	ΔH relative to the lowest isomer listed (kJ/mol)
N[C@H]1CO[C@H]2CCCC[C@H]2C1	33
N[C@H]1CO[C@@H]2CCCC[C@@H]2C1	19
N[C@H]1CO[C@H]2CCCC[C@@H]2C1	2
N[C@H]1CO[C@@H]2CCCC[C@H]2C1	0

**C12H22N4O3S (±4 kJ/mol)**

isomer	ΔH relative to the lowest isomer listed (kJ/mol)
CO[C@]1(NC(=O)[C@H]2NC[C@@H]3NCCC[C@H]3O2)NCCS1	105
CC(=O)N[C@H]1S[C@H](N[C@@H]2CCCNC2)O[C@H]2OCN[C@H]21	94
CN(C(=O)[C@H]1CCNC1)[C@@H]1NC[C@H](S)[C@H](C(N)=O)[C@H]1O	0

**C11H21BO6S2Si (±1.3 kJ/mol)**

isomer	ΔH relative to the lowest isomer listed (kJ/mol)
C[Si](C)(C)OB(OC(=O)O)[C@]1(S(C)(=O)=O)CCC[C@@H]2S[C@@H]21	3
C[Si](C)(C)OB(OC(=O)O)[C@]1(S(C)(=O)=O)CCC[C@H]2S[C@H]21	0